## Geometry and vibrations, calculated (isolated molecules, Å, at the energy minimum)

### S[C@H]1C=C1Br, C3H3BrS

Vibrational wavenumbers, cm⁻¹: 98, 171, 260, 351, 423, 485, 667, 726, 853, 950, 993, 1039, 1206, 1330, 1736, 2702, 3114, 3296
Zero-point energy: 122 kJ/mol
Entropy at 298.15 K (vibrations below 60 cm^-1 counted as 60): 337.4 J/(mol K)
Rotational constants (GHz): 6.731, 1.086, 0.972

8
C3H3BrS
Br -0.70 -0.57 -2.54
C -0.54 0.02 -0.80
C -0.45 1.02 0.03
C -0.26 -0.37 0.59
H -0.43 2.07 0.24
S 1.36 -0.97 1.12
H 2.05 -0.37 0.15
H -1.03 -0.83 1.21

### N#C[C@H](Nc1nnc2ccncc2n1)N1CCCCC1, C13H15N7

Vibrational wavenumbers, cm⁻¹: 19, 26, 59, 81, 88, 96, 153, 172, 177, 239, 249, 286, 302, 341, 370, 392, 425, 431, 460, 468, 475, 491, 516, 520, 553, 572, 588, 651, 685, 736, 796, 802, 814, 825, 828, 846, 876, 879, 921, 946, 946, 968, 983, 990, 1007, 1032, 1051, 1064, 1079, 1091, 1113, 1139, 1157, 1183, 1198, 1207, 1250, 1265, 1287, 1297, 1310, 1320, 1347, 1354, 1364, 1374, 1385, 1392, 1396, 1399, 1414, 1432, 1478, 1484, 1492, 1498, 1501, 1503, 1515, 1552, 1600, 1612, 1642, 2299, 2936, 2941, 3024, 3043, 3045, 3081, 3086, 3088, 3094, 3097, 3099, 3173, 3198, 3216, 3638
Zero-point energy: 741 kJ/mol
Entropy at 298.15 K (vibrations below 60 cm^-1 counted as 60): 544.1 J/(mol K)
Rotational constants (GHz): 0.647, 0.186, 0.168

35
C13H15N7
C -2.49 -1.26 1.00
C -0.95 -0.12 3.18
C 2.89 3.81 -1.83
C 0.33 1.67 0.42
H 0.69 -1.69 0.04
H -0.60 -3.78 -0.01
N -0.64 1.06 1.14
N 4.55 2.10 -1.46
H -4.14 -2.48 0.37
H -2.68 -2.21 -1.60
N -0.11 2.88 -0.12
N -1.04 -1.37 1.15
H -1.50 1.56 1.23
N 1.51 1.13 0.27
H -0.58 -0.85 -0.86
C 4.14 3.28 -2.00
H 4.02 0.49 -0.30
C -0.89 -2.97 -0.69
C -2.40 -2.95 -0.84
H -2.87 -3.35 1.22
N 0.70 3.57 -0.84
C 2.37 1.87 -0.48
C 1.97 3.08 -1.05
C -0.44 -0.23 1.80
C -3.06 -2.58 0.48
N -1.36 -0.02 4.26
C 3.69 1.42 -0.73
H -2.75 -0.46 0.30
H 0.63 -0.39 1.84
H 2.59 4.75 -2.27
H -2.77 -3.92 -1.19
H -0.41 -3.16 -1.65
C -0.39 -1.66 -0.13
H -2.92 -1.02 1.97
H 4.88 3.80 -2.60

### NC(=O)c1ccc(CO)c(S(N)(=O)=O)c1, C8H10N2O4S

Vibrational wavenumbers, cm⁻¹: 42, 50, 62, 111, 132, 148, 208, 238, 257, 270, 291, 304, 332, 347, 366, 416, 432, 473, 489, 507, 520, 550, 584, 601, 633, 695, 713, 746, 762, 791, 869, 884, 900, 940, 1000, 1012, 1050, 1087, 1097, 1130, 1155, 1168, 1208, 1224, 1258, 1286, 1305, 1341, 1391, 1405, 1427, 1462, 1515, 1531, 1591, 1610, 1630, 1656, 1760, 3046, 3108, 3186, 3207, 3215, 3481, 3602, 3621, 3735, 3842
Zero-point energy: 497 kJ/mol
Entropy at 298.15 K (vibrations below 60 cm^-1 counted as 60): 499.5 J/(mol K)
Rotational constants (GHz): 0.945, 0.375, 0.290

25
C8H10N2O4S
H -3.74 1.49 -0.66
C 2.74 -1.38 1.39
C -2.05 1.73 0.28
C 1.00 -0.52 -0.26
H -2.34 2.18 1.23
O -3.12 0.91 -0.20
S -0.71 0.22 -2.21
C -0.32 0.78 1.80
C -0.83 0.89 0.51
C -0.15 0.21 -0.52
C 1.50 -0.60 1.04
H -0.83 1.28 2.60
H 4.43 -2.12 0.59
H -1.83 2.52 -0.44
C 0.83 0.04 2.07
N -1.99 -0.79 -2.27
H 3.49 -1.22 -0.53
H 1.47 -1.03 -1.08
H 1.21 -0.04 3.07
N 3.56 -1.70 0.35
O 2.97 -1.71 2.53
H -2.69 -0.52 -1.59
H -1.71 -1.76 -2.20
O 0.31 -0.38 -3.00
O -1.20 1.53 -2.49

### CS(=O)(=O)/C=C/C=C/C=C/CO, C8H12O3S

Vibrational wavenumbers, cm⁻¹: 29, 47, 64, 69, 124, 146, 185, 208, 214, 228, 274, 310, 330, 337, 371, 419, 444, 512, 517, 553, 574, 760, 790, 825, 843, 897, 952, 958, 974, 983, 998, 1034, 1052, 1110, 1157, 1165, 1174, 1190, 1226, 1270, 1308, 1321, 1330, 1341, 1352, 1376, 1383, 1421, 1461, 1462, 1511, 1626, 1674, 1696, 3025, 3060, 3096, 3141, 3151, 3155, 3158, 3164, 3168, 3177, 3188, 3836
Zero-point energy: 502 kJ/mol
Entropy at 298.15 K (vibrations below 60 cm^-1 counted as 60): 493.5 J/(mol K)
Rotational constants (GHz): 3.421, 0.187, 0.187

24
C8H12O3S
O -1.29 4.75 1.13
C -0.08 1.35 0.37
H -1.52 -0.17 -0.21
H -0.50 -4.27 -2.56
H 2.00 -2.54 -2.04
H -2.01 2.03 1.02
H -0.30 4.53 3.75
C 0.58 -4.11 -2.64
H -0.99 -2.27 -1.40
C 0.94 -2.81 -2.01
H -1.64 3.37 3.54
C -0.47 0.10 -0.23
C -0.59 3.57 3.33
O 1.29 -5.20 -2.06
H 1.10 -5.20 -1.11
O 1.02 3.84 1.32
C -0.94 2.20 0.96
H 1.46 -0.44 -0.84
H 0.85 -4.13 -3.69
C 0.06 -1.99 -1.43
C 0.42 -0.73 -0.82
H 0.05 2.77 3.69
H 0.96 1.63 0.34
S -0.38 3.73 1.58

### CS(=O)(=O)/C=C/C=C\C=C/CO, C8H12O3S

Vibrational wavenumbers, cm⁻¹: 53, 74, 88, 117, 139, 180, 224, 238, 260, 270, 313, 321, 340, 379, 426, 494, 514, 537, 551, 598, 692, 757, 781, 790, 831, 853, 928, 959, 985, 987, 992, 1009, 1041, 1069, 1095, 1127, 1163, 1200, 1219, 1256, 1274, 1318, 1356, 1361, 1365, 1408, 1426, 1457, 1461, 1467, 1519, 1627, 1677, 1685, 3048, 3054, 3088, 3141, 3156, 3161, 3168, 3170, 3179, 3186, 3195, 3740
Zero-point energy: 506 kJ/mol
Entropy at 298.15 K (vibrations below 60 cm^-1 counted as 60): 467.2 J/(mol K)
Rotational constants (GHz): 1.399, 0.527, 0.435

24
C8H12O3S
C 0.56 2.22 2.18
H -2.27 -1.90 -2.41
C -1.54 -0.13 -1.59
H 1.52 -0.46 0.76
H 0.54 0.14 -1.05
H 1.41 2.67 2.70
C -0.26 -2.29 -1.70
H 0.47 1.17 2.42
C 0.14 -1.88 0.78
H -0.35 2.78 2.42
C -0.44 0.59 -0.97
S 0.90 2.39 0.46
O 1.99 1.50 0.16
H -1.45 2.30 -0.16
H 1.29 -3.13 -0.59
C -0.54 1.74 -0.30
O 1.00 3.78 0.15
H -2.46 0.40 -1.78
H 0.04 -2.87 -2.56
C 0.44 -2.46 -0.57
H -0.06 -2.69 1.47
C -1.43 -1.43 -1.91
O 1.25 -1.18 1.34
H -0.75 -1.25 0.75

### CS(=O)(=O)/C=C/C=C\C=C\CO, C8H12O3S

Vibrational wavenumbers, cm⁻¹: 26, 41, 64, 80, 126, 144, 189, 195, 212, 234, 298, 311, 328, 337, 381, 448, 459, 495, 527, 546, 656, 751, 776, 829, 846, 867, 951, 969, 974, 983, 1002, 1022, 1031, 1069, 1118, 1164, 1173, 1200, 1230, 1268, 1297, 1309, 1349, 1353, 1373, 1377, 1418, 1448, 1461, 1463, 1510, 1613, 1667, 1694, 3026, 3060, 3095, 3152, 3156, 3164, 3166, 3177, 3177, 3188, 3192, 3835
Zero-point energy: 503 kJ/mol
Entropy at 298.15 K (vibrations below 60 cm^-1 counted as 60): 491.5 J/(mol K)
Rotational constants (GHz): 1.871, 0.245, 0.230

24
C8H12O3S
C 0.56 -4.35 0.82
H 1.88 3.38 0.56
H 2.29 4.21 -0.94
H 1.38 -3.87 0.29
H -1.85 -2.75 -0.38
H -0.03 3.61 -1.85
C -1.10 -2.23 0.20
H -0.05 -4.96 0.15
O -1.55 -3.79 2.20
C -1.25 -0.16 -1.10
C 0.45 3.14 -1.00
H 0.20 5.01 0.76
C 0.11 1.89 -0.64
H -1.35 1.61 -2.20
H -2.00 -0.62 -1.73
H 0.60 1.44 0.22
O 0.40 -2.24 2.31
H 0.94 -4.96 1.64
C 1.47 3.95 -0.27
S -0.46 -3.12 1.56
C -0.88 1.11 -1.37
C -0.71 -0.97 -0.03
H 0.03 -0.55 0.64
O 0.94 5.20 0.17